# Enthalpies of isomers (calculated, isolated molecules, 298.15 K)

## C12H12F3N3O3 (±0.013 eV)

isomer: enthalpy above the lowest of these (eV)
CC(=O)Nc1ccccc1/C(=N/O)NC(=O)CC(F)(F)F: 0.000
CC(=O)Nc1ccccc1/C(=N\O)NC(=O)CC(F)(F)F: 0.151

## C7H13NO2 (±0.009 eV)

COC[N@]1C[C@H]1CC(C)=O: 0.000
COC[N@]1C[C@@H]1CC(C)=O: 0.140

## C13H13N3O2 (±0.03 eV)

CC(=O)c1ccc2cc(C(N)=O)cc(CN)c2n1: 0.000
O=C(Nc1cccc(CCO)c1)c1ncccn1: 0.791
COC(=O)c1ccc(N(C)c2ncccn2)cc1: 0.861
O=C(N[C@H]1CCOc2c[nH]nc21)c1ccccc1: 1.361
O=C(Cn1cncn1)[C@H]1CCc2ccccc2O1: 1.579
CCOc1cccc(/C(C=O)=C\c2cn[nH]n2)c1: 2.646
O=[N+]([O-])[C@H]1CCCc2c(ccc3ccnnc23)C1: 4.075
C#Cc1ccc(O[C@H]2CC[C@H](C)c3nonc32)[nH]1: 5.154

## C10H16O2 (±0.01 eV)

CC(=O)[C@H](C=O)/C=C/C(C)(C)C: 0.000
CC(=O)[C@H](C=O)/C=C\C(C)(C)C: 0.158

## C8H15NO (±0.009 eV)

C=CO[C@H](/C=C\N)C(C)C: 0.000
C=CO[C@H](/C=C/N)C(C)C: 0.032

## C10H16O (±0.009 eV)

C=CC/C=C/C(=O)CC(C)C: 0.000
C=CC/C=C\C(=O)CC(C)C: 0.068